## Bonds broken and formed, calculated (gas phase, 298.15 K, bond dissociation enthalpies in kJ/mol, from a machine-learned potential, ±3 kJ/mol)

2-pyridone, O=c1cccc[nH]1 + hydrogen peroxide, OO -> water, O + O=c1[nH]cccc1O
Broken: H-C in 2-pyridone, O=c1cccc[nH]1 484.8, O-O in hydrogen peroxide, OO 209.5
Formed: H-O in water, O 496.4, C-O in O=c1[nH]cccc1O 499.4
ΔH = 694.3 - 995.8 = -301.5 kJ/mol

C#CCc1cc(=O)c2ccccc2o1 + bromine, BrBr -> O=c1cc(Br)oc2ccccc12 + C#CCBr
Broken: C-C in C#CCc1cc(=O)c2ccccc2o1 391.6, Br-Br in bromine, BrBr 192.5
Formed: C-Br in O=c1cc(Br)oc2ccccc12 333.3, C-Br in C#CCBr 236.6
ΔH = 584.1 - 569.9 = 14.2 kJ/mol

C=C(C)c1cc(=O)c2ccccc2o1 + hydrogen peroxide, OO -> C=C(O)c1cc(=O)c2ccccc2o1 + methanol, CO
Broken: C-C in C=C(C)c1cc(=O)c2ccccc2o1 407.9, O-O in hydrogen peroxide, OO 209.5
Formed: C-O in C=C(O)c1cc(=O)c2ccccc2o1 438.1, C-O in methanol, CO 384.1
ΔH = 617.4 - 822.2 = -204.8 kJ/mol